## Reaction enthalpies from bond strengths (computed, isolated molecules, 298.15 K, bond dissociation enthalpies in kcal/mol, from a machine-learned potential, ±0.5 kcal/mol)

C[Si](C)(C)C1CCCCC1 + ClCl → Cl + C[Si](C)(CCl)C1CCCCC1: ΔH -25.6 kcal/mol
  broken: H-C in C[Si](C)(C)C1CCCCC1 101.1, Cl-Cl in ClCl 57.8
  formed: H-Cl in Cl 103.0, C-Cl in C[Si](C)(CCl)C1CCCCC1 81.5